Isomers of C11H13Br (computed, isolated molecules, 298.15 K, ±0.5 kcal/mol)

isomer	enthalpy above the lowest of these (kcal/mol)
BrC/C=C/CCc1ccccc1	18.6
C=CC[C@H](Br)Cc1ccccc1	17.9
Br[C@H]1CCC[C@@H]1c1ccccc1	4.3
Br[C@H]1CCCCc2ccccc21	0.0
CCc1cccc(/C=C/CBr)c1	14.8
C=C[C@H](Br)CCc1ccccc1	17.7
Brc1cccc(CC2CCC2)c1	24.5
BrCCc1cccc(C2CC2)c1	23.8
CCC/C=C/c1cccc(Br)c1	17.1